Computed electron affinities of radicals (isolated molecules, 298.15 K, from a machine-learned potential, ±2 kJ/mol)

{"radical": "C1CC[N]CNCC1", "anion": "C1CC[N-]CNCC1", "electron_affinity_kj_per_mol": 100.1}
{"radical": "CC#CC1[N]C1c1cccs1", "anion": "CC#CC1[N-]C1c1cccs1", "electron_affinity_kj_per_mol": 162.2}
{"radical": "CC(O)(O)[CH]C#N", "anion": "CC(O)(O)[CH-]C#N", "electron_affinity_kj_per_mol": 202.0}
{"radical": "[O]Cc1ccc2nc(S)[nH]c2c1", "anion": "[O-]Cc1ccc2nc(S)[nH]c2c1", "electron_affinity_kj_per_mol": 218.9}
{"radical": "[CH2]C(=O)Oc1cc(O)ccn1", "anion": "[CH2-]C(=O)Oc1cc(O)ccn1", "electron_affinity_kj_per_mol": 229.7}
{"radical": "C=CCCC(=O)C=C[S]", "anion": "C=CCCC(=O)C=C[S-]", "electron_affinity_kj_per_mol": 270.5}
{"radical": "OCc1ccc2nc([S])[nH]c2c1", "anion": "OCc1ccc2nc([S-])[nH]c2c1", "electron_affinity_kj_per_mol": 285.8}
{"radical": "CC([O])(O)CC#N", "anion": "CC([O-])(O)CC#N", "electron_affinity_kj_per_mol": 302.3}
{"radical": "OCc1ccc2c(c1)[N]C(S)=N2", "anion": "OCc1ccc2nc(S)[n-]c2c1", "electron_affinity_kj_per_mol": 318.4}
{"radical": "CC(=O)Oc1cc([O])ccn1", "anion": "CC(=O)Oc1cc([O-])ccn1", "electron_affinity_kj_per_mol": 324.7}